Computed bond lengths and angles (gas phase, atoms numbered as in the SMILES, hydrogens last)

c1ccc(CCCc2cccc(C3CC3)c2)cc1

bond: length (Å)
- C1:C2: 1.390
- C2:C3: 1.392
- C3:C4: 1.394
- C4-C5: 1.507
- C5-C6: 1.530
- C6-C7: 1.531
- C7-C8: 1.506
- C8:C9: 1.394
- C9:C10: 1.391
- C10:C11: 1.389
- C11:C12: 1.396
- C12-C13: 1.491
- C13-C14: 1.500
- C14-C15: 1.504
- C12:C16: 1.394
- C4:C17: 1.397
- C17:C18: 1.390
- C18:C1: 1.392
- C16:C8: 1.395
- C15-C13: 1.507
- C1-H19: 1.081
- C2-H20: 1.082
- C3-H21: 1.083
- C5-H22: 1.092
- C5-H23: 1.091
- C6-H24: 1.092
- C6-H25: 1.092
- C7-H26: 1.092
- C7-H27: 1.091
- C9-H28: 1.083
- C10-H29: 1.081
- C11-H30: 1.082
- C13-H31: 1.083
- C14-H32: 1.079
- C14-H33: 1.080
- C15-H34: 1.079
- C15-H35: 1.080
- C16-H36: 1.083
- C17-H37: 1.083
- C18-H38: 1.081

angle: value (degrees)
- C2-C1-C18: 119.5
- C1-C2-C3: 120.1
- C2-C3-C4: 121.1
- C3-C4-C5: 120.7
- C3-C4-C17: 118.3
- C5-C4-C17: 121.0
- C4-C5-C6: 113.9
- C5-C6-C7: 113.6
- C6-C7-C8: 112.9
- C7-C8-C9: 120.8
- C7-C8-C16: 120.6
- C9-C8-C16: 118.6
- C8-C9-C10: 120.4
- C9-C10-C11: 120.2

C=C[C@@H](CC#N)O/C=C\S(C)(=O)=O

bond: length (Å)
- C1=C2: 1.331
- C2-C3: 1.495
- C3-C4: 1.526
- C4-C5: 1.463
- C5#N6: 1.156
- C3-O7: 1.433
- O7-C8: 1.345
- C8=C9: 1.335
- C9-S10: 1.755
- S10-C11: 1.765
- S10=O12: 1.433
- S10=O13: 1.433
- C1-H14: 1.080
- C1-H15: 1.083
- C2-H16: 1.084
- C3-H17: 1.093
- C4-H18: 1.089
- C4-H19: 1.089
- C8-H20: 1.084
- C9-H21: 1.078
- C11-H22: 1.086
- C11-H23: 1.086
- C11-H24: 1.088

angle: value (degrees)
- C1-C2-C3: 122.8
- C2-C3-C4: 113.3
- C2-C3-O7: 111.5
- C4-C3-O7: 104.0
- C3-C4-C5: 111.1
- C4-C5-N6: 178.2
- C3-O7-C8: 116.6
- O7-C8-C9: 121.4
- C8-C9-S10: 123.1
- C9-S10-C11: 104.3
- C9-S10-O12: 109.2
- C9-S10-O13: 106.1
- C11-S10-O12: 107.8
- C11-S10-O13: 108.2